Computed bond lengths and angles (isolated molecules, atoms numbered as in the SMILES, hydrogens last)

CN(C)CSC(=O)CC(F)F:

bond,length (Å)
C1-N2,1.450
N2-C3,1.453
N2-C4,1.422
C4-S5,1.863
S5-C6,1.762
C6=O7,1.209
C6-C8,1.516
C8-C9,1.507
C9-F10,1.360
C9-F11,1.357

angle,value (degrees)
C1-N2-C3,111.9
C1-N2-C4,113.2
C3-N2-C4,113.7
N2-C4-S5,116.2
C4-S5-C6,100.0
S5-C6-O7,124.9
S5-C6-C8,113.5
O7-C6-C8,121.5
C6-C8-C9,110.1
C8-C9-F10,109.5
C8-C9-F11,109.5
F10-C9-F11,107.1

CN(C)CSC(=O)CCO:

bond,length (Å)
C1-N2,1.450
N2-C3,1.452
N2-C4,1.423
C4-S5,1.862
S5-C6,1.770
C6=O7,1.213
C6-C8,1.512
C8-C9,1.520
C9-O10,1.412

angle,value (degrees)
C1-N2-C3,111.8
C1-N2-C4,113.1
C3-N2-C4,113.6
N2-C4-S5,116.4
C4-S5-C6,100.3
S5-C6-O7,123.7
S5-C6-C8,113.5
O7-C6-C8,122.9
C6-C8-C9,111.8
C8-C9-O10,112.2

CN(C)CSC(=O)CS(C)(=O)=O:

bond,length (Å)
C1-N2,1.451
N2-C3,1.455
N2-C4,1.419
C4-S5,1.867
S5-C6,1.755
C6=O7,1.211
C6-C8,1.514
C8-S9,1.791
S9-C10,1.762
S9=O11,1.433
S9=O12,1.432

angle,value (degrees)
C1-N2-C3,111.8
C1-N2-C4,113.3
C3-N2-C4,113.6
N2-C4-S5,115.7
C4-S5-C6,100.0
S5-C6-O7,125.5
S5-C6-C8,113.1
O7-C6-C8,121.4
C6-C8-S9,111.1
C8-S9-C10,104.1
C8-S9-O11,107.6
C8-S9-O12,106.5
C10-S9-O11,108.4
C10-S9-O12,108.6

CN(C)CSC(=O)C[S@](C)=O:

bond,length (Å)
C1-N2,1.451
N2-C3,1.452
N2-C4,1.422
C4-S5,1.863
S5-C6,1.765
C6=O7,1.211
C6-C8,1.508
C8-S9,1.831
S9-C10,1.793
S9=O11,1.479

angle,value (degrees)
C1-N2-C3,111.9
C1-N2-C4,113.2
C3-N2-C4,113.5
N2-C4-S5,116.2
C4-S5-C6,100.1
S5-C6-O7,124.7
S5-C6-C8,112.8
O7-C6-C8,122.4
C6-C8-S9,111.2
C8-S9-C10,96.5
C8-S9-O11,105.4
C10-S9-O11,106.7

COC(=O)CC(=O)SCB(O)O:

bond,length (Å)
C1-O2,1.438
O2-C3,1.345
C3=O4,1.199
C3-C5,1.515
C5-C6,1.513
C6=O7,1.207
C6-S8,1.761
S8-C9,1.799
C9-B10,1.588
B10-O11,1.360
B10-O12,1.357

angle,value (degrees)
C1-O2-C3,114.7
O2-C3-O4,123.8
O2-C3-C5,112.0
O4-C3-C5,124.2
C3-C5-C6,111.8
C5-C6-O7,122.6
C5-C6-S8,113.8
O7-C6-S8,123.6
C6-S8-C9,98.9
S8-C9-B10,114.4
C9-B10-O11,115.8
C9-B10-O12,125.0
O11-B10-O12,119.2

COC(=O)CC(=O)SCCC#N:

bond,length (Å)
C1-O2,1.436
O2-C3,1.336
C3=O4,1.202
C3-C5,1.513
C5-C6,1.510
C6=O7,1.205
C6-S8,1.769
S8-C9,1.800
C9-C10,1.529
C10-C11,1.463
C11#N12,1.156

angle,value (degrees)
C1-O2-C3,114.3
O2-C3-O4,124.5
O2-C3-C5,110.4
O4-C3-C5,125.1
C3-C5-C6,109.7
C5-C6-O7,122.8
C5-C6-S8,113.6
O7-C6-S8,123.6
C6-S8-C9,98.5
S8-C9-C10,111.3
C9-C10-C11,110.6
C10-C11-N12,178.2